**Computed electron affinities of radicals (isolated molecules, 298.15 K, from a machine-learned potential, ±0.5 kcal/mol)**

radical,anion,electron affinity (kcal/mol)
C=C(C)CC([NH])O,C=C(C)CC([NH-])O,34.6
C=CC(C)([NH])O,C=CC(C)([NH-])O,34.8
C=C(C)C([NH])(O)CC(C)=O,C=C(C)C([NH-])(O)CC(C)=O,42.5
C#CCC([NH])(O)CCl,C#CCC([NH-])(O)CCl,45.6
C=C(C)C(N)(O)[CH]C#N,C=C(C)C(N)(O)[CH-]C#N,47.1
C=C(C)C([NH])(O)CC#N,C=C(C)C([NH-])(O)CC#N,49.1
C=C(C)C([NH])(O)Cc1ccc(C#N)cc1,C=C(C)C([NH-])(O)Cc1ccc(C#N)cc1,50.3
C#CCC(N)(O)S([CH2])=O,C#CCC(N)(O)S([CH2-])=O,50.8
C=CC(C)(N)[O],C=CC(C)(N)[O-],51.2
C#CCC([NH])(O)CS(C)(=O)=O,C#CCC([NH-])(O)CS(C)(=O)=O,52.6
C=C(C)CC(N)[O],C=C(C)CC(N)[O-],52.7
C#CCCC([NH])(O)c1ccc([N+](=O)[O-])cc1,C#CCCC([NH-])(O)c1ccc([N+](=O)[O-])cc1,54.6
C#CCC(N)(O)[CH]S(C)(=O)=O,C#CCC(N)(O)[CH-]S(C)(=O)=O,56.2
C=C(C)C(N)(O)[CH]C(C)=O,C=C(C)C(N)(O)[CH-]C(C)=O,57.3
[CH2]C(=O)CC(N)(O)C(=C)C,C=C(C)C(N)(O)CC([CH2-])=O,58.6
C#CCC(N)(O)CS([CH2])(=O)=O,C#CCC(N)(O)CS([CH2-])(=O)=O,61.3
C=C(C)C(N)([O])CC(C)=O,C=C(C)C(N)([O-])CC(C)=O,61.6
C#CCC(N)([O])CCl,C#CCC(N)([O-])CCl,64.2
C=C(C)C(N)([O])CC#N,C=C(C)C(N)([O-])CC#N,65.5
C=C(C)C(N)([O])Cc1ccc(C#N)cc1,C=C(C)C(N)([O-])Cc1ccc(C#N)cc1,65.8
C#CCCC(N)([O])c1ccc([N+](=O)[O-])cc1,C#CCCC(N)([O-])c1ccc([N+](=O)[O-])cc1,72.1
C#CCC(N)([O])CS(C)(=O)=O,C#CCC(N)([O-])CS(C)(=O)=O,72.8
[C]#CCC(N)(O)S(C)=O,[C-]#CCC(N)(O)S(C)=O,82.3
[C]#CCC(N)(O)CCl,[C-]#CCC(N)(O)CCl,82.3
[C]#CCC(N)(O)CS(C)(=O)=O,[C-]#CCC(N)(O)CS(C)(=O)=O,83.9
[C]#CCCC(N)(O)c1ccc([N+](=O)[O-])cc1,[C-]#CCCC(N)(O)c1ccc([N+](=O)[O-])cc1,87.8
C=C(C)CC(N)(O)C([O])=O,C=C(C)CC(N)(O)C(=O)[O-],94.4